**Calculated electron affinities of radicals (gas phase, 298.15 K, machine-learned potential, ±0.02 eV)**

| radical | anion | electron affinity (eV) |
| --- | --- | --- |
| [C]#Cc1nccc(CO)n1 | [C-]#Cc1nccc(CO)n1 | 3.698 |
| C#Cc1nccc(C[O])n1 | C#Cc1nccc(C[O-])n1 | 2.570 |
| [C]#Cc1nccc(S)n1 | [C-]#Cc1nccc(S)n1 | 3.620 |
| C#Cc1nccc([S])n1 | C#Cc1nccc([S-])n1 | 3.260 |
| [C]#Cc1nccc(SC)n1 | [C-]#Cc1nccc(SC)n1 | 3.575 |